Enthalpies of homolysis, calculated (isolated molecules, 298.15 K, ±2 kJ/mol)

Fc1cc2cccc(C3CC3)c2[nH]1:

| bond | radicals formed | enthalpy of homolysis (kJ/mol) |
| --- | --- | --- |
| C-F | [F] + [c]1cc2cccc(C3CC3)c2[nH]1 | 542.9 |
| C-H | Fc1[c]c2cccc(C3CC3)c2[nH]1 + [H] | 508.5 |
| C-C | Fc1cc2ccc[c]c2[nH]1 + [CH]1CC1 | 477.8 |
| C-H | Fc1cc2[c]ccc(C3CC3)c2[nH]1 + [H] | 474.5 |
| C-H | Fc1cc2cc[c]c(C3CC3)c2[nH]1 + [H] | 474.3 |
| C-H | Fc1cc2c[c]cc(C3CC3)c2[nH]1 + [H] | 472.3 |
| C-H | Fc1cc2cccc(C3[CH]C3)c2[nH]1 + [H] | 455.9 |
| C-H | Fc1cc2cccc([C]3CC3)c2[nH]1 + [H] | 403.8 |
| N-H | FC1=Cc2cccc(C3CC3)c2[N]1 + [H] | 357.2 |

Nc1cc(N)cc(C=O)c1:

| bond | radicals formed | enthalpy of homolysis (kJ/mol) |
| --- | --- | --- |
| C-H | Nc1[c]c(C=O)cc(N)c1 + [H] | 481.5 |
| C-H | Nc1[c]c(N)cc(C=O)c1 + [H] | 477.0 |
| C-N | [NH2] + Nc1c[c]cc(C=O)c1 | 437.2 |
| C-C | Nc1c[c]cc(N)c1 + [CH]=O | 416.3 |
| N-H | [NH]c1cc(N)cc(C=O)c1 + [H] | 383.8 |
| C-H | Nc1cc(N)cc([C]=O)c1 + [H] | 380.4 |